A relaxed molecule: calculated positions (nm); atoms in the order of the SMILES, hydrogens last

atom x y z
C1 0.1126 -0.1878 0.1659
C2 0.1348 -0.1070 0.0624
C3 0.0369 -0.0767 -0.0470
C4 0.0837 -0.1380 -0.1796
C5 0.0894 -0.2899 -0.1779
C6 0.0196 0.0746 -0.0638
C7 -0.0382 0.1463 0.0576
C8 -0.0395 0.2962 0.0447
C9 0.0019 0.3669 -0.0604
C10 -0.1793 0.1001 0.0853
C11 -0.2105 0.0016 0.1885
O12 -0.2350 0.1409 0.2103
H13 0.1887 -0.2063 0.2404
H14 0.0177 -0.2383 0.1783
H15 0.2318 -0.0587 0.0529
H16 -0.0594 -0.1219 -0.0209
H17 0.0158 -0.1048 -0.2585
H18 0.1821 -0.0971 -0.2043
H19 0.1594 -0.3259 -0.1026
H20 0.1206 -0.3291 -0.2746
H21 -0.0086 -0.3320 -0.1548
H22 0.1174 0.1177 -0.0874
H23 -0.0443 0.0937 -0.1506
H24 0.0211 0.1209 0.1462
H25 -0.0806 0.3483 0.1305
H26 0.0430 0.3205 -0.1489
H27 -0.0045 0.4748 -0.0601
H28 -0.2481 0.1102 0.0016
H29 -0.2995 -0.0595 0.1799
H30 -0.1292 -0.0397 0.2469

Bonds of each atom but hydrogen, with their lengths:
C1: C2 0.1332, H13 0.1081, H14 0.1082
C2: C1 0.1332, C3 0.1499, H15 0.1088
C3: C2 0.1499, C4 0.1534, C6 0.1532, H16 0.1095
C4: C3 0.1534, C5 0.1520, H17 0.1093, H18 0.1094
C5: C4 0.1520, H19 0.1089, H20 0.1089, H21 0.1091
C6: C3 0.1532, C7 0.1524, H22 0.1095, H23 0.1095
C7: C6 0.1524, C8 0.1505, C10 0.1510, H24 0.1096
C8: C7 0.1505, C9 0.1333, H25 0.1085
C9: C8 0.1333, H26 0.1080, H27 0.1081
C10: C7 0.1510, C11 0.1460, O12 0.1428, H28 0.1088
C11: C10 0.1460, O12 0.1431, H29 0.1083, H30 0.1083
O12: C10 0.1428, C11 0.1431

Double bonds: C1=C2, C8=C9

SMILES: C=C[C@H](CC)C[C@@H](C=C)[C@H]1CO1